Isomers (computed, gas phase, 298.15 K)

C12H16N2O2 (±0.03 eV)

isomer	relative enthalpy (eV)
CC(=O)NCC(=O)NCCc1ccccc1	0.000
CO/C(CC(N)=O)=N/Cc1ccc(C)cc1	0.960
CO/C(CC(C)=O)=N/Cc1ccc(N)cc1	1.542
CC(C)/C=N/OC(=O)Cc1ccc(N)cc1	2.262
CC(C)(C)/C=N/OC(=O)Cc1ccncc1	2.452
Cc1ccc(/C=N/OC(=O)CN(C)C)cc1	2.941

C8H12F3NO3 (±0.03 eV)

isomer	relative enthalpy (eV)
CC(=O)NCC[C@H](CC(F)(F)F)C(=O)O	0.000
CC[C@H](C(=O)NCC(F)(F)F)C(=O)OC	0.541
CO/C(COC(F)(F)F)=N/CCC(C)=O	2.067
CC(C)(C)/C=N/OC(=O)COC(F)(F)F	2.801

C13H24BrNO3S (±0.013 eV)

isomer	relative enthalpy (eV)
CC(C)N1CC[C@H]2CC[C@@H](S(C)(=O)=O)C[C@H](Br)[C@]21O	0.000
CC(C)N1CC[C@H]2CC[C@H](S(C)(=O)=O)C[C@@H](Br)[C@@]21O	0.009
CC(C)N1CC[C@H]2CC[C@H](S(C)(=O)=O)C[C@@H](Br)[C@]21O	0.022
CC(C)N1CC[C@H]2CC[C@H](S(C)(=O)=O)C[C@H](Br)[C@]21O	0.090

C9H13F2N5O3S (±0.013 eV)

isomer	relative enthalpy (eV)
O=S(=O)(N[C@H]1CCCN1/C=N/O)c1ncc(C(F)F)[nH]1	0.000
O=S(=O)(N[C@H]1CCCN1/C=N\O)c1ncc(C(F)F)[nH]1	0.068

C8H9N3O2 (±0.02 eV)

isomer	relative enthalpy (eV)
CC(=O)Nc1ccnc(C(C)=O)n1	0.000
COC(=O)c1nc(C)c(CC#N)[nH]1	0.473

C6H9FO2 (±0.008 eV)

isomer	relative enthalpy (eV)
O=C(O)C[C@H]1CC[C@@H]1F	0.000
O=C(O)C[C@H]1CC[C@H]1F	0.039

C10H11N (±0.009 eV)

isomer	relative enthalpy (eV)
c1cnc2c(c1)[C@H]1CC[C@H]1C2	0.000
c1cnc2c(c1)[C@H]1CC[C@@H]1C2	1.052

C5H10O3S (±0.008 eV)

isomer	relative enthalpy (eV)
C[S@](=O)C[C@H](O)[C@H]1CO1	0.000
C[S@](=O)C[C@@H](O)[C@@H]1CO1	0.011
C[S@](=O)C[C@H](O)[C@@H]1CO1	0.033
C[S@](=O)C[C@@H](O)[C@H]1CO1	0.053